Calculated positions (bohr), a relaxed molecule. Atoms in the order of the SMILES, hydrogens last

C=CC[C@H]1CC[C@@H](COC)CC1:

Angles: C1–C2–C3 125°, C2–C3–C4 113°, C3–C4–C5 111°, C3–C4–C12 112°, C5–C4–C12 110°, C4–C5–C6 112°, C5–C6–C7 112°, C6–C7–C8 112°, C6–C7–C11 110°, C8–C7–C11 111°, C7–C8–O9 109°, C8–O9–C10 111°, C7–C11–C12 113°, C4–C12–C11 112°

atom x y z
C1 -5.441 6.381 1.127
C2 -4.910 4.326 2.481
C3 -4.439 1.756 1.401
C4 -1.820 0.706 2.028
C5 -1.580 -2.032 1.153
C6 1.022 -3.130 1.726
C7 3.158 -1.542 0.596
C8 3.277 -1.756 -2.261
O9 3.740 -4.299 -2.922
C10 3.879 -4.610 -5.558
C11 2.892 1.216 1.426
C12 0.280 2.307 0.864
H13 -5.570 6.294 -0.915
H14 -5.764 8.193 2.012
H15 -4.791 4.488 4.523
H16 -4.669 1.822 -0.653
H17 -5.860 0.443 2.127
H18 -1.581 0.740 4.089
H19 -3.038 -3.182 2.059
H20 -1.958 -2.118 -0.880
H21 1.278 -3.199 3.776
H22 1.159 -5.063 1.030
H23 4.956 -2.273 1.303
H24 4.802 -0.550 -2.989
H25 1.514 -1.122 -3.148
H26 2.107 -4.059 -6.472
H27 5.412 -3.480 -6.365
H28 4.239 -6.598 -5.928
H29 4.352 2.370 0.530
H30 3.225 1.315 3.461
H31 -0.030 2.412 -1.179
H32 0.163 4.243 1.564